## Effects of one substituent, calculated (isolated molecules, 298.15 K, ±2 kJ/mol)

### Bond dissociation enthalpy

substituent: molecule, product, bond dissociation enthalpy (kJ/mol)
- amino: NCOC(=O)NC[N+](=O)[O-], [NH]C(=O)OCN + [CH2][N+](=O)[O-], 403
- chloro: O=C(NC[N+](=O)[O-])OCCl, [NH]C(=O)OCCl + [CH2][N+](=O)[O-], 404
- methylthio: CSCOC(=O)NC[N+](=O)[O-], CSCOC([NH])=O + [CH2][N+](=O)[O-], 406
- H: COC(=O)NC[N+](=O)[O-], COC([NH])=O + [CH2][N+](=O)[O-], 408
- formyl: O=CCOC(=O)NC[N+](=O)[O-], [NH]C(=O)OCC=O + [CH2][N+](=O)[O-], 408
- isopropyl: CC(C)COC(=O)NC[N+](=O)[O-], CC(C)COC([NH])=O + [CH2][N+](=O)[O-], 409
- carboxy: O=C(O)COC(=O)NC[N+](=O)[O-], [NH]C(=O)OCC(=O)O + [CH2][N+](=O)[O-], 409
- ethynyl: C#CCOC(=O)NC[N+](=O)[O-], C#CCOC([NH])=O + [CH2][N+](=O)[O-], 409
- methyl: CCOC(=O)NC[N+](=O)[O-], CCOC([NH])=O + [CH2][N+](=O)[O-], 409
- benzyl: O=C(NC[N+](=O)[O-])OCCc1ccccc1, [NH]C(=O)OCCc1ccccc1 + [CH2][N+](=O)[O-], 409
- tert-butyl: CC(C)(C)COC(=O)NC[N+](=O)[O-], CC(C)(C)COC([NH])=O + [CH2][N+](=O)[O-], 409
- hydroxymethyl: O=C(NC[N+](=O)[O-])OCCO, [NH]C(=O)OCCO + [CH2][N+](=O)[O-], 409
- mercapto: O=C(NC[N+](=O)[O-])OCS, [NH]C(=O)OCS + [CH2][N+](=O)[O-], 410
- cyano: N#CCOC(=O)NC[N+](=O)[O-], N#CCOC([NH])=O + [CH2][N+](=O)[O-], 410
- fluoro: O=C(NC[N+](=O)[O-])OCF, [NH]C(=O)OCF + [CH2][N+](=O)[O-], 410
- nitro: O=C(NC[N+](=O)[O-])OC[N+](=O)[O-], [NH]C(=O)OC[N+](=O)[O-] + [CH2][N+](=O)[O-], 410
- methoxy: COCOC(=O)NC[N+](=O)[O-], COCOC([NH])=O + [CH2][N+](=O)[O-], 411
- hydroxy: O=C(NC[N+](=O)[O-])OCO, [NH]C(=O)OCO + [CH2][N+](=O)[O-], 411
- carbamoyl: NC(=O)COC(=O)NC[N+](=O)[O-], [NH]C(=O)OCC(N)=O + [CH2][N+](=O)[O-], 411
- acetamido: CC(=O)NCOC(=O)NC[N+](=O)[O-], CC(=O)NCOC([NH])=O + [CH2][N+](=O)[O-], 412

### Proton affinity

substituent: molecule, product, proton affinity (kJ/mol)
- nitro: O=[N+]([O-])c1ccnc(C(F)(F)F)n1, O=[N+]([O-])c1cc[nH+]c(C(F)(F)F)n1, 800
- fluoro: Fc1ccnc(C(F)(F)F)n1, Fc1cc[nH+]c(C(F)(F)F)n1, 835
- acetyl: CC(=O)c1ccnc(C(F)(F)F)n1, CC(=O)c1cc[nH+]c(C(F)(F)F)n1, 845
- methoxycarbonyl: COC(=O)c1ccnc(C(F)(F)F)n1, COC(=O)c1cc[nH+]c(C(F)(F)F)n1, 851
- H: FC(F)(F)c1ncccn1, FC(F)(F)c1nccc[nH+]1, 851
- carboxymethyl: O=C(O)Cc1ccnc(C(F)(F)F)n1, O=C(O)Cc1cc[nH+]c(C(F)(F)F)n1, 872
- aminomethyl: NCc1ccnc(C(F)(F)F)n1, NCc1cc[nH+]c(C(F)(F)F)n1, 886
- methoxy: COc1ccnc(C(F)(F)F)n1, COc1cc[nH+]c(C(F)(F)F)n1, 891
- methylthio: CSc1ccnc(C(F)(F)F)n1, CSc1cc[nH+]c(C(F)(F)F)n1, 894
- cyclopropyl: FC(F)(F)c1nccc(C2CC2)n1, FC(F)(F)c1nc(C2CC2)cc[nH+]1, 894
- dimethylphosphino: CP(C)c1ccnc(C(F)(F)F)n1, CP(C)c1cc[nH+]c(C(F)(F)F)n1, 894
- phenyl: FC(F)(F)c1nccc(-c2ccccc2)n1, FC(F)(F)c1nc(-c2ccccc2)cc[nH+]1, 895
- acetamido: CC(=O)Nc1ccnc(C(F)(F)F)n1, CC(=O)Nc1cc[nH+]c(C(F)(F)F)n1, 898